Enthalpies of homolysis (computed, gas phase, 298.15 K, some bonds left out, ±2 kJ/mol)

**CC(C)(C)c1ccc(C#N)nn1**

bond,radicals formed,enthalpy of homolysis (kJ/mol)
C-C,CC(C)(C)c1cc[c]nn1 + [C]#N,530
C-H,CC(C)(C)c1c[c]c(C#N)nn1 + hydrogen atom ([H]),470
C-H,CC(C)(C)c1[c]cc(C#N)nn1 + hydrogen atom ([H]),464
C-H,[CH2]C(C)(C)c1ccc(C#N)nn1 + hydrogen atom ([H]),429
C-C,tert-butyl radical (C[C](C)C) + N#Cc1cc[c]nn1,417
C-C,methyl radical ([CH3]) + C[C](C)c1ccc(C#N)nn1,315

**CC(C)(C)c1ccc(C(C)(C)C)nn1**

bond,radicals formed,enthalpy of homolysis (kJ/mol)
C-H,CC(C)(C)c1[c]cc(C(C)(C)C)nn1 + hydrogen atom ([H]),458
C-H,[CH2]C(C)(C)c1ccc(C(C)(C)C)nn1 + hydrogen atom ([H]),429
C-C,tert-butyl radical (C[C](C)C) + CC(C)(C)c1cc[c]nn1,409
C-C,methyl radical ([CH3]) + C[C](C)c1ccc(C(C)(C)C)nn1,322

**CC(C)(C)c1ccc(C(F)(F)F)nn1**

bond,radicals formed,enthalpy of homolysis (kJ/mol)
C-F,CC(C)(C)c1ccc([C](F)F)nn1 + fluorine atom ([F]),497
C-H,CC(C)(C)c1c[c]c(C(F)(F)F)nn1 + hydrogen atom ([H]),468
C-H,CC(C)(C)c1[c]cc(C(F)(F)F)nn1 + hydrogen atom ([H]),461
C-C,CC(C)(C)c1cc[c]nn1 + F[C](F)F,436
C-H,[CH2]C(C)(C)c1ccc(C(F)(F)F)nn1 + hydrogen atom ([H]),427
C-C,tert-butyl radical (C[C](C)C) + FC(F)(F)c1cc[c]nn1,413